Computed enthalpies of homolysis of CSCC#CC[N+](=O)[O-] (isolated molecules, 298.15 K, machine-learned potential, ±0.5 kcal/mol):

bond	radicals formed	enthalpy of homolysis (kcal/mol)
C-N	[CH2]C#CCSC + O=[N+][O-]	46.2
C-S	C[S] + [CH2]C#CC[N+](=O)[O-]	62.4
C-S	methyl radical, [CH3] + O=[N+]([O-])CC#CC[S]	76.6
C-H	CS[CH]C#CC[N+](=O)[O-] + hydrogen atom, [H]	82.1
C-H	CSCC#C[CH][N+](=O)[O-] + hydrogen atom, [H]	86.4
C-H	[CH2]SCC#CC[N+](=O)[O-] + hydrogen atom, [H]	95.9
C-C	[CH2]SC + [C]#CC[N+](=O)[O-]	119.2
C-C	[C]#CCSC + [CH2][N+](=O)[O-]	121.6